## Electron affinities of radicals, computed (isolated molecules, 298.15 K, from a machine-learned potential, ±0.019 eV)

{"radical": "C[C](C=O)CCCN", "anion": "C[C-](C=O)CCCN", "electron_affinity_ev": 1.872}
{"radical": "O=C([CH]S)NCO", "anion": "O=C([CH-]S)NCO", "electron_affinity_ev": 1.909}
{"radical": "O=C(O)[CH]C1CO1", "anion": "O=C(O)[CH-]C1CO1", "electron_affinity_ev": 2.103}
{"radical": "CCOC[O]", "anion": "CCOC[O-]", "electron_affinity_ev": 2.223}
{"radical": "[O]CNC(=O)CS", "anion": "O=C(CS)NC[O-]", "electron_affinity_ev": 2.746}
{"radical": "O=C(C[S])NCO", "anion": "O=C(C[S-])NCO", "electron_affinity_ev": 2.783}
{"radical": "[O]c1cc(Cl)ccn1", "anion": "[O-]c1cc(Cl)ccn1", "electron_affinity_ev": 3.083}
{"radical": "O=C(CS)[N]CO", "anion": "O=C(CS)[N-]CO", "electron_affinity_ev": 3.352}
{"radical": "[O]C(=O)CC1CO1", "anion": "O=C([O-])CC1CO1", "electron_affinity_ev": 3.637}